Calculated conformers (isolated molecules, atoms numbered as in the SMILES, hydrogens last, ±0.1 kcal/mol)

CC(C)(C)[C@@H]1CC(=O)OC1=O

conformer  shape             relative energy (kcal/mol)
1          C1-C2-C5-C6 57°   0.00
2          C1-C2-C5-C6 -53°  0.15

CCO[C@@]1(N(C)C)CCC[C@@H](N[C@@H](Cl)CN)[C@H]1C(=O)O

conformer  shape                                                                                                                                                                                                               relative energy (kcal/mol)
1          C1-C2-O3-C4 169°; C2-O3-C4-N5 -61°; O3-C4-N5-C6 177°; C10-C11-N12-C13 -67°; C11-N12-C13-Cl14 81°; O3 on C4 axial; N5 on C4 equatorial; N12 on C11 axial; C18 on C17 equatorial; hydrogen bond N12-H···O3 2.05 Å     0.00
2          C1-C2-O3-C4 -176°; C2-O3-C4-N5 -68°; O3-C4-N5-C6 -41°; C10-C11-N12-C13 179°; C11-N12-C13-Cl14 63°; O3 on C4 equatorial; N5 on C4 axial; N12 on C11 equatorial; C18 on C17 axial                                     0.06
3          C1-C2-O3-C4 172°; C2-O3-C4-N5 -61°; O3-C4-N5-C6 177°; C10-C11-N12-C13 -130°; C11-N12-C13-Cl14 75°; O3 on C4 axial; N5 on C4 equatorial; N12 on C11 axial; C18 on C17 equatorial; hydrogen bond N12-H···O3 2.02 Å    0.33
4          C1-C2-O3-C4 -121°; C2-O3-C4-N5 -53°; O3-C4-N5-C6 179°; C10-C11-N12-C13 -106°; C11-N12-C13-Cl14 -61°; O3 on C4 axial; N5 on C4 equatorial; N12 on C11 axial; C18 on C17 equatorial; hydrogen bond N12-H···O3 2.17 Å  1.44
5          C1-C2-O3-C4 167°; C2-O3-C4-N5 -65°; O3-C4-N5-C6 155°; C10-C11-N12-C13 -109°; C11-N12-C13-Cl14 -60°; O3 on C4 equatorial; N5 on C4 axial; N12 on C11 equatorial; C18 on C17 axial; hydrogen bond N12-H···O19 2.28 Å  1.58

CCO[C@@]1(N(C)C)CCC[C@@H](N[C@H](Cl)CN)[C@H]1C(=O)O

conformer  shape                                                                                                                                                                                                             relative energy (kcal/mol)
1          C1-C2-O3-C4 -168°; C2-O3-C4-N5 -63°; O3-C4-N5-C6 -50°; C10-C11-N12-C13 -99°; C11-N12-C13-Cl14 59°; O3 on C4 equatorial; N5 on C4 axial; N12 on C11 equatorial; C18 on C17 axial; hydrogen bond O20-H···O3 1.68 Å  0.00
2          C1-C2-O3-C4 -170°; C2-O3-C4-N5 -147°; O3-C4-N5-C6 68°; C10-C11-N12-C13 -152°; C11-N12-C13-Cl14 -71°; O3 on C4 equatorial; N5 on C4 axial; N12 on C11 equatorial; C18 on C17 axial                                 0.21
3          C1-C2-O3-C4 165°; C2-O3-C4-N5 -64°; O3-C4-N5-C6 -64°; C10-C11-N12-C13 -75°; C11-N12-C13-Cl14 -62°; O3 on C4 equatorial; N5 on C4 axial; N12 on C11 equatorial; C18 on C17 axial                                   2.31
4          C1-C2-O3-C4 164°; C2-O3-C4-N5 -61°; O3-C4-N5-C6 -180°; C10-C11-N12-C13 -56°; C11-N12-C13-Cl14 -58°                                                                                                                4.55
5          C1-C2-O3-C4 163°; C2-O3-C4-N5 40°; O3-C4-N5-C6 -168°; C10-C11-N12-C13 -149°; C11-N12-C13-Cl14 -70°                                                                                                                5.56

COC[Si](C)(C)c1nnc2ccc(NC(C)=O)c(S(N)(=O)=O)c2n1

conformer  shape                                                                                                                                                                  relative energy (kcal/mol)
1          C1-O2-C3-Si4 -105°; O2-C3-Si4-C5 54°; C3-Si4-C7-N8 177°; C12-C13-N14-C15 5°; C13-N14-C15-C16 -179°; hydrogen bond N14-H···O21 1.77 Å; hydrogen bond N20-H···O2 2.00 Å  0.00
2          C1-O2-C3-Si4 -177°; O2-C3-Si4-C5 179°; C3-Si4-C7-N8 63°; C12-C13-N14-C15 -6°; C13-N14-C15-C16 178°; hydrogen bond N14-H···O22 1.80 Å                                   2.98
3          C1-O2-C3-Si4 -179°; O2-C3-Si4-C5 -60°; C3-Si4-C7-N8 -28°; C12-C13-N14-C15 4°; C13-N14-C15-C16 -179°; hydrogen bond N14-H···O21 1.80 Å                                  3.34
4          C1-O2-C3-Si4 -178°; O2-C3-Si4-C5 -61°; C3-Si4-C7-N8 -97°; C12-C13-N14-C15 -4°; C13-N14-C15-C16 179°; hydrogen bond N14-H···O22 1.80 Å                                  3.53
5          C1-O2-C3-Si4 -103°; O2-C3-Si4-C5 59°; C3-Si4-C7-N8 69°; C12-C13-N14-C15 -6°; C13-N14-C15-C16 179°; hydrogen bond N14-H···O21 1.80 Å                                    5.06

c1ccc2cc(Cc3cncnc3)ccc2c1

conformer  shape                               relative energy (kcal/mol)
1          C5-C6-C7-C8 113°; C6-C7-C8-C9 -56°  0.00
2          C5-C6-C7-C8 21°; C6-C7-C8-C9 72°    0.32
3          C5-C6-C7-C8 54°; C6-C7-C8-C9 -123°  0.70

O=C[C@@H]1CCC[C@@H](NC[C@@H]2CC[C@@H](CCO)C2)C1

conformer  shape                                                                                                                                                                  relative energy (kcal/mol)
1          O1-C2-C3-C4 145°; C6-C7-N8-C9 -134°; C7-N8-C9-C10 -70°; N8-C9-C10-C11 -64°; C12-C13-C14-C15 72°; C2 on C3 axial; N8 on C7 equatorial; hydrogen bond O16-H···O1 1.97 Å  0.00
2          O1-C2-C3-C4 125°; C6-C7-N8-C9 -165°; C7-N8-C9-C10 176°; N8-C9-C10-C11 -62°; C12-C13-C14-C15 -177°; C2 on C3 equatorial; N8 on C7 axial                                 0.29
3          O1-C2-C3-C4 -9°; C6-C7-N8-C9 -68°; C7-N8-C9-C10 -179°; N8-C9-C10-C11 -65°; C12-C13-C14-C15 -178°; C2 on C3 axial; N8 on C7 equatorial                                  1.22
4          O1-C2-C3-C4 -128°; C6-C7-N8-C9 -173°; C7-N8-C9-C10 169°; N8-C9-C10-C11 179°; C12-C13-C14-C15 -60°; C2 on C3 equatorial; N8 on C7 axial                                 1.24
5          O1-C2-C3-C4 -9°; C6-C7-N8-C9 -172°; C7-N8-C9-C10 178°; N8-C9-C10-C11 -179°; C12-C13-C14-C15 -178°; C2 on C3 axial; N8 on C7 equatorial                                 1.78